Bond dissociation enthalpy by substituent (computed, isolated molecules, 298.15 K, from a machine-learned potential, ±2 kJ/mol)

substituent      molecule             product                    bond dissociation enthalpy (kJ/mol)
H                CNC(=O)NCF           CN[C]=O + [NH]CF           393.3
methyl           CCNC(=O)NCF          CCN[C]=O + [NH]CF          393.5
benzyl           O=C(NCF)NCCc1ccccc1  O=[C]NCCc1ccccc1 + [NH]CF  395.9
methoxycarbonyl  COC(=O)CNC(=O)NCF    COC(=O)CN[C]=O + [NH]CF    396.4
acetyl           CC(=O)CNC(=O)NCF     CC(=O)CN[C]=O + [NH]CF     396.9
carboxy          O=C(O)CNC(=O)NCF     O=[C]NCC(=O)O + [NH]CF     396.9
hydroxymethyl    O=C(NCF)NCCO         O=[C]NCCO + [NH]CF         397.1
trifluoromethyl  O=C(NCF)NCC(F)(F)F   O=[C]NCC(F)(F)F + [NH]CF   398.5
fluoro           O=C(NCF)NCF          O=[C]NCF + [NH]CF          398.9
cyano            N#CCNC(=O)NCF        N#CCN[C]=O + [NH]CF        399.1
chloro           O=C(NCF)NCCl         O=[C]NCCl + [NH]CF         400.8
hydroxy          O=C(NCO)NCF          O=[C]NCO + [NH]CF          403.1

substituent    molecule                             product                                      bond dissociation enthalpy (kJ/mol)
4-nitrophenyl  CSCC(=O)CC(O)c1ccc([N+](=O)[O-])cc1  [CH2]C(=O)CSC + O=[N+]([O-])c1ccc([CH]O)cc1  292.6
cyano          CSCC(=O)CC(O)C#N                     [CH2]C(=O)CSC + N#C[CH]O                     307.8
nitro          CSCC(=O)CC(O)[N+](=O)[O-]            [CH2]C(=O)CSC + O=[N+]([O-])[CH]O            314.1
silyl          CSCC(=O)CC(O)[SiH3]                  [CH2]C(=O)CSC + O[CH][SiH3]                  321.8
H              CSCC(=O)CCO                          [CH2]C(=O)CSC + [CH2]O                       347.8
ethyl          CCC(O)CC(=O)CSC                      CC[CH]O + [CH2]C(=O)CSC                      350.5